**Computed effects of one substituent (isolated molecules, 298.15 K, from a machine-learned potential, ±0.02 eV)**

Addition of methanol to the carbonyl group with CO:

{"substituent": "4-chlorophenyl", "molecule": "O=C(O)C(=O)Cc1ccc(Cl)cc1", "product": "COC(O)(Cc1ccc(Cl)cc1)C(=O)O", "reaction_enthalpy_ev": -0.544}
{"substituent": "ethyl", "molecule": "CCCC(=O)C(=O)O", "product": "CCCC(O)(OC)C(=O)O", "reaction_enthalpy_ev": -0.468}
{"substituent": "oxiranyl", "molecule": "O=C(O)C(=O)CC1CO1", "product": "COC(O)(CC1CO1)C(=O)O", "reaction_enthalpy_ev": -0.498}
{"substituent": "4-fluorophenyl", "molecule": "O=C(O)C(=O)Cc1ccc(F)cc1", "product": "COC(O)(Cc1ccc(F)cc1)C(=O)O", "reaction_enthalpy_ev": -0.540}
{"substituent": "amino", "molecule": "NCC(=O)C(=O)O", "product": "COC(O)(CN)C(=O)O", "reaction_enthalpy_ev": -0.615}

Bond dissociation enthalpy:

{"substituent": "ethynyl", "molecule": "C#Cc1cccc(C(=O)NCCl)c1", "product": "C#Cc1cccc(C([NH])=O)c1 + [CH2]Cl", "bond_dissociation_enthalpy_ev": 4.039}
{"substituent": "acetamido", "molecule": "CC(=O)Nc1cccc(C(=O)NCCl)c1", "product": "CC(=O)Nc1cccc(C([NH])=O)c1 + [CH2]Cl", "bond_dissociation_enthalpy_ev": 4.059}
{"substituent": "methoxy", "molecule": "COc1cccc(C(=O)NCCl)c1", "product": "COc1cccc(C([NH])=O)c1 + [CH2]Cl", "bond_dissociation_enthalpy_ev": 4.041}
{"substituent": "fluoro", "molecule": "O=C(NCCl)c1cccc(F)c1", "product": "[NH]C(=O)c1cccc(F)c1 + [CH2]Cl", "bond_dissociation_enthalpy_ev": 4.034}
{"substituent": "phenyl", "molecule": "O=C(NCCl)c1cccc(-c2ccccc2)c1", "product": "[NH]C(=O)c1cccc(-c2ccccc2)c1 + [CH2]Cl", "bond_dissociation_enthalpy_ev": 4.043}

{"substituent": "carbamoyl", "molecule": "NC(=O)c1cccc2cc(F)[nH]c12", "product": "NC(=O)c1cccc2[c]c(F)[nH]c12 + [H]", "bond_dissociation_enthalpy_ev": 5.284}
{"substituent": "acetamido", "molecule": "CC(=O)Nc1cccc2cc(F)[nH]c12", "product": "CC(=O)Nc1cccc2[c]c(F)[nH]c12 + [H]", "bond_dissociation_enthalpy_ev": 5.277}
{"substituent": "trifluoromethyl", "molecule": "Fc1cc2cccc(C(F)(F)F)c2[nH]1", "product": "Fc1[c]c2cccc(C(F)(F)F)c2[nH]1 + [H]", "bond_dissociation_enthalpy_ev": 5.297}
{"substituent": "methylsulfonyl", "molecule": "CS(=O)(=O)c1cccc2cc(F)[nH]c12", "product": "CS(=O)(=O)c1cccc2[c]c(F)[nH]c12 + [H]", "bond_dissociation_enthalpy_ev": 5.290}
{"substituent": "hydroxy", "molecule": "Oc1cccc2cc(F)[nH]c12", "product": "Oc1cccc2[c]c(F)[nH]c12 + [H]", "bond_dissociation_enthalpy_ev": 5.281}